## Reaction energies (computed, gas phase, 298.15 K, machine-learned potential, ±0.6 kcal/mol)

reaction	heat of reaction (kcal/mol)	Gibbs energy of reaction (kcal/mol)	log10 K
OC1COC(O)C1 = OC1CC=CO1 + O	9.5	-2.1	1.5
OC1COC(O)C1 + ClCl = OC1CC(O)C(Cl)O1 + Cl	-31.8	-31.4	23.0
OC1COC(O)C1 = O=C1COC(O)C1 + [H][H]	16.4	7.2	-5.3
OC1COC(O)C1 + ClCl = OC1COC(O)C1Cl + Cl	-28.3	-27.7	20.3
OC1COC(O)C1 = OC1C=CCO1 + O	13.0	1.2	-0.9
OC1COC(O)C1 = O=C1CC(O)CO1 + [H][H]	6.4	-2.6	1.9
OCC1CC(O)CO1 + ClCl = OCC1CC(O)C(Cl)O1 + Cl	-34.7	-33.9	24.8
OCC1CC(O)CO1 + C = CC1CC(O)CO1 + CO	7.0	4.8	-3.5
OCC1CC(O)CO1 = C=C1CC(O)CO1 + O	5.3	-6.1	4.4
OCC1CC(O)CO1 + ClCl = OC1COC(C(O)Cl)C1 + Cl	-33.1	-32.4	23.7
OCC1CC(O)CO1 = O=C1COC(CO)C1 + [H][H]	14.8	5.9	-4.4
OCC1CC(O)CO1 = O=CC1CC(O)CO1 + [H][H]	20.0	11.1	-8.2
OCC1CC(O)CO1 = OCC1CC=CO1 + O	7.3	-4.1	3.0
OCC1COC(Br)C1 + N = NC1CC(CO)CO1 + Br	0.9	2.2	-1.6
OCC1COC(Br)C1 + ClCl = OCC1(Cl)COC(Br)C1 + Cl	-31.3	-30.2	22.1
OCC1COC(Br)C1 = OCC1C=COC1 + Br	16.8	6.0	-4.4
OCC1COC(Br)C1 + ClCl = OCC1COC(Br)C1Cl + Cl	-29.0	-28.3	20.7
OCC1COC(Br)C1 = O=CC1COC(Br)C1 + [H][H]	18.3	9.5	-7.0
OCC1COC(Br)C1 + C = CC1COC(Br)C1 + CO	5.6	3.3	-2.4
OCC1COC(Br)C1 + Cl = OCC1COC(Cl)C1 + Br	1.7	1.6	-1.2
OCC1COC(Br)C1 = C=C1COC(Br)C1 + O	8.4	-2.8	2.1
OCC1COC(F)C1 + ClCl = OCC1COC(F)(Cl)C1 + Cl	-30.4	-30.3	22.2
OCC1COC(F)C1 + ClCl = OCC1(Cl)COC(F)C1 + Cl	-31.3	-30.7	22.5
OCC1COC(F)C1 + C = CC1COC(F)C1 + CO	5.5	3.1	-2.2
OCC1COC(F)C1 = C=C1COC(F)C1 + O	8.4	-3.3	2.4
OCC1COC(F)C1 = O=CC1COC(F)C1 + [H][H]	18.0	8.7	-6.4
OOC1CC(Cl)CO1 = OOC1CC=CO1 + Cl	11.7	0.9	-0.7
OOC1CC(Cl)CO1 + O = OOC1CC(O)CO1 + Cl	2.8	3.7	-2.7
OOC1CC(Cl)CO1 + [H][H] = OC1CC(Cl)CO1 + O	-75.5	-78.0	57.2
OOC1CC(Cl)CO1 = O=C1CC(Cl)CO1 + O	-70.7	-81.7	59.9
OOC1CC(Cl)CO1 + ClCl = OOC1(Cl)CC(Cl)CO1 + Cl	-29.0	-28.4	20.8
OOC1CC(Cl)CO1 = OOC1C=CCO1 + Cl	14.9	4.0	-2.9
OOC1CC(Cl)CO1 + ClCl = OOC1CC(Cl)(Cl)CO1 + Cl	-26.5	-25.7	18.9
OOC1CC(Cl)CO1 + CSC = OC1CC(Cl)CO1 + CS(C)=O	-45.0	-44.9	32.9
OOC1CCCO1 + [H][H] = OC1CCCO1 + O	-75.3	-77.9	57.1
OOC1CCCO1 + CSC = OC1CCCO1 + CS(C)=O	-44.8	-44.8	32.8
OOC1CCCO1 + ClCl = OOC1OCCC1Cl + Cl	-28.1	-27.5	20.2
OOC1CCCO1 = O=C1CCCO1 + O	-71.4	-82.2	60.3
OOC1CCCO1 + ClCl = OOC1CCC(Cl)O1 + Cl	-33.2	-32.5	23.8
SC1CC(C2CC2)CO1 + ClCl = SC1CC(C2CC2Cl)CO1 + Cl	-27.8	-27.6	20.2
SC1CC(C2CC2)CO1 + ClCl = SC1CC(Cl)(C2CC2)CO1 + Cl	-31.0	-30.0	22.0
SC1CC(C2CC2)CO1 + [H][H] = CCCC1COC(S)C1	-35.9	-28.1	20.6
SC1CC(C2CC2)CO1 + [H][H] = CC(C)C1COC(S)C1	-37.7	-29.4	21.6
SC1CC(Cl)CO1 = SC1C=CCO1 + Cl	14.0	3.1	-2.3
SC1CC(Cl)CO1 + ClCl = SC1(Cl)CC(Cl)CO1 + Cl	-29.5	-29.0	21.3
SC1CC(Cl)CO1 = SC1CC=CO1 + Cl	11.8	1.0	-0.7
SC1CC(Cl)CO1 + ClCl = SC1CC(Cl)C(Cl)O1 + Cl	-33.0	-32.3	23.7
SC1CC(Cl)CO1 + O = OC1COC(S)C1 + Cl	3.4	4.0	-2.9
SC1COC(C2CC2)C1 + [H][H] = CC(C)C1CC(S)CO1	-37.9	-29.8	21.8
SC1COC(C2CC2)C1 + [H][H] = CCCC1CC(S)CO1	-36.2	-28.4	20.8
SC1COC(C2CC2)C1 + ClCl = SC1COC(C2(Cl)CC2)C1 + Cl	-30.5	-29.7	21.8
SC1COC(C2CC2)C1 + ClCl = SC1COC(C2CC2Cl)C1 + Cl	-28.5	-28.0	20.5
SC1COC(Cl)C1 = SC1C=COC1 + Cl	14.6	3.6	-2.7
SC1COC(Cl)C1 + ClCl = SC1(Cl)COC(Cl)C1 + Cl	-27.2	-26.6	19.5
SC1COC(Cl)C1 + O = OC1CC(S)CO1 + Cl	0.1	0.2	-0.2
SC1COC(Cl)C1 + ClCl = SC1COC(Cl)(Cl)C1 + Cl	-27.1	-26.8	19.7
SC1COC(S)C1 + ClCl = SC1COC(S)(Cl)C1 + Cl	-29.6	-29.4	21.6
SC1COC(S)C1 + ClCl = SC1CC(S)C(Cl)O1 + Cl	-33.6	-32.9	24.1
[N-]=[N+]=NC1CCCO1 + ClCl = [N-]=[N+]=NC1CC(Cl)CO1 + Cl	-28.6	-27.8	20.3
[N-]=[N+]=NC1CCCO1 + C#C = c1cn(C2CCCO2)nn1	-64.0	-51.1	37.5
[N-]=[N+]=NC1CCCO1 + ClCl = [N-]=[N+]=NC1OCCC1Cl + Cl	-29.0	-28.2	20.7
[N-]=[N+]=NC1CCCO1 + [H][H] = NC1CCCO1 + N#N	-77.2	-79.0	57.9